Electron affinities of radicals, computed (gas phase, 298.15 K, ±1.9 kJ/mol):

radical: anion, electron affinity (kJ/mol)
[CH2]C(=O)C1CNC1=O: [CH2-]C(=O)C1CNC1=O, 203
CC(=O)[C]1CNC1=O: CC(=O)[C-]1CNC1=O, 264
CC(=O)C1C[N]C1=O: CC(=O)C1C[N-]C1=O, 301